## Proton affinity by substituent, calculated (gas phase, 298.15 K, ±0.6 kcal/mol)

substituent: molecule, product, proton affinity (kcal/mol)
- cyano: N#CN1CC(C(F)(F)F)CC1=O, N#CN1CC(C(F)(F)F)CC1=[OH+], 189.2
- fluoro: O=C1CC(C(F)(F)F)CN1F, [OH+]=C1CC(C(F)(F)F)CN1F, 198.1
- formyl: O=CN1CC(C(F)(F)F)CC1=O, O=CN1CC(C(F)(F)F)CC1=[OH+], 199.0
- carboxy: O=C(O)N1CC(C(F)(F)F)CC1=O, O=C(O)N1CC(C(F)(F)F)CC1=[OH+], 201.7
- methylsulfonyl: CS(=O)(=O)N1CC(C(F)(F)F)CC1=O, CS(=O)(=O)N1CC(C(F)(F)F)CC1=[OH+], 204.5
- H: O=C1CC(C(F)(F)F)CN1, [OH+]=C1CC(C(F)(F)F)CN1, 206.6
- acetamido: CC(=O)NN1CC(C(F)(F)F)CC1=O, CC(=O)NN1CC(C(F)(F)F)CC1=[OH+], 211.2
- methylthio: CSN1CC(C(F)(F)F)CC1=O, CSN1CC(C(F)(F)F)CC1=[OH+], 211.4
- amino: NN1CC(C(F)(F)F)CC1=O, NN1CC(C(F)(F)F)CC1=[OH+], 211.6
- methoxycarbonyl: COC(=O)N1CC(C(F)(F)F)CC1=O, COC(=O)N1CC(C(F)(F)F)CC1=[OH+], 212.2
- benzyl: O=C1CC(C(F)(F)F)CN1Cc1ccccc1, [OH+]=C1CC(C(F)(F)F)CN1Cc1ccccc1, 215.8
- aminomethyl: NCN1CC(C(F)(F)F)CC1=O, NCN1CC(C(F)(F)F)CC1=[OH+], 219.2